Computed geometry (gas phase, Å, at the energy minimum)

19
C5H12OS
H 0.832 -1.329 1.891
O -1.719 1.917 -0.202
C -0.496 -0.956 0.226
C 0.688 2.820 -0.795
H 1.741 2.660 -0.571
C -0.152 -2.236 -0.526
H 0.166 0.254 -1.450
H 0.463 2.574 -1.831
H -0.717 -3.078 -0.129
H 0.910 -2.468 -0.425
S -0.319 1.788 0.274
C 0.287 0.210 -0.366
H -0.481 -0.213 2.274
H -1.557 -0.737 0.080
H 1.351 0.140 -0.120
C -0.225 -1.113 1.717
H -0.807 -1.938 2.126
H 0.416 3.851 -0.587
H -0.380 -2.145 -1.587
SMILES: CC(C)C[S@@](C)=O